Dissociation curves, calculated (isolated molecules, molecules kept rigid in the shapes that they have in contact, zero with the same shapes far apart, machine-learned potential, ±0.4 kJ/mol):

**CCCSSC and trimethylamine, CN(C)C, S···C**

distance (Å): energy (kJ/mol)
3.58: -11
3.78: -19
3.98: -21
4.18: -20
4.38: -18
4.68: -14
4.98: -11
5.48: -6
5.98: -4
6.98: -2
7.98: -1
9.98: 0

**1-butanol, CCCCO and benzene, c1ccccc1, C···C**

3.21: -9
3.41: -16
3.61: -18
3.81: -17
4.01: -15
4.31: -12
4.61: -9
5.11: -6
5.61: -4
6.61: -2
7.61: -1
9.61: 0